## Acidities of CC(=O)Oc1cscc1F, calculated (isolated molecules, 298.15 K, machine-learned potential, ±0.5 kcal/mol)

ion formed: atom | deprotonation enthalpy (kcal/mol)
- [CH2-]C(=O)Oc1cscc1F: C | 358.8